## Electron affinities of radicals (computed, gas phase, 298.15 K, ±0.5 kcal/mol)

{"radical": "O=C[CH]Cc1ccccc1", "anion": "O=C[CH-]Cc1ccccc1", "electron_affinity_kcal_per_mol": 45.8}